# Bond dissociation enthalpy by substituent, computed (isolated molecules, 298.15 K, ±1.9 kJ/mol)

substituent	molecule	product	bond dissociation enthalpy (kJ/mol)
hydroxy	OCc1ncccc1O	OCc1n[c]ccc1O + [H]	451.1
carboxy	O=C(O)c1cccnc1CO	O=C(O)c1cc[c]nc1CO + [H]	452.9
phenyl	OCc1ncccc1-c1ccccc1	OCc1n[c]ccc1-c1ccccc1 + [H]	453.3
H	OCc1ccccn1 (2-hydroxymethylpyridine)	OCc1ccc[c]n1 + [H]	453.7
methyl	Cc1cccnc1CO	Cc1cc[c]nc1CO + [H]	454.8
nitro	O=[N+]([O-])c1cccnc1CO	O=[N+]([O-])c1cc[c]nc1CO + [H]	455.4
chloro	OCc1ncccc1Cl	OCc1n[c]ccc1Cl + [H]	456.8
fluoro	OCc1ncccc1F	OCc1n[c]ccc1F + [H]	458.5